# Calculated enthalpies of isomers (gas phase, 298.15 K)

## C4H13N3 (±0.014 eV)

isomer: enthalpy above the lowest of these (eV)
NCC(CN)CN: 0.000
CN(C)CNCN: 0.470
NCCNCCN: 0.196

## C11H17NO2 (±0.01 eV)

C=C[C@H](C[C@@H](C=C)[C@H]1CO1)NC(C)=O: 0.062
C=C[C@H](C[C@@H](C=C)[C@@H]1CO1)NC(C)=O: 0.000
C=C[C@@H](C[C@@H](C=C)NC(C)=O)[C@H]1CO1: 0.029
C=C[C@@H](C[C@@H](C=C)NC(C)=O)[C@@H]1CO1: 0.045

## C11H8F5NO (±0.03 eV)

O=C(CC(F)F)/N=C/c1ccc(C(F)(F)F)cc1: 0.000
N#C[C@](O)(CC(F)F)c1ccc(C(F)(F)F)cc1: 0.175
N#C[C@](O)(Cc1ccc(C(F)(F)F)cc1)C(F)F: 0.208

## C7H12O4S2 (±0.01 eV)

C[S@](=O)[C@H]1CC[C@H](S(C)(=O)=O)C1=O: 0.053
C[S@](=O)[C@@H]1CC[C@H](S(C)(=O)=O)C1=O: 0.118
C[S@](=O)[C@@H]1CC[C@@H](S(C)(=O)=O)C1=O: 0.000
C[S@](=O)[C@H]1CC[C@@H](S(C)(=O)=O)C1=O: 0.111

## C14H14BrN3O2S4 (±0.015 eV)

O=S(=O)(Nc1ccc(Br)cc1Nc1cnc(S)s1)[C@H]1C[C@H]2C[C@H]2S1: 0.040
O=S(=O)(Nc1ccc(Br)cc1Nc1cnc(S)s1)[C@H]1C[C@@H]2C[C@@H]2S1: 0.000

## C6H7F3O3 (±0.02 eV)

O=C[C@H](COC(F)(F)F)[C@H]1CO1: 0.013
O=C[C@H](C[C@H]1CO1)OC(F)(F)F: 0.000

## C12H18NOPS (±0.011 eV)

CP(C)[C@H]1CC[C@@H](NC(=O)c2ccsc2)C1: 0.000
CP(C)[C@H]1CC[C@H](NC(=O)c2ccsc2)C1: 0.015

## C8H13NO4 (±0.01 eV)

CC(C)CC(=O)O/N=C/CC(=O)O: 0.014
CC(C)CC(=O)O/N=C\CC(=O)O: 0.000